Distorted molecules: computed positions (Å), displacements from the relaxed shape (Å), forces (eV/Å, ±0.009) and work on the way back, half of force times distance (eV); atoms in the order of the SMILES, hydrogens last

CC#CCC(=N)CN:

atom x y z dx dy dz Fx Fy Fz work
C1 -2.485 0.073 2.472 0.025 0.003 0.034 -1.067 0.000 -1.934 0.046
C2 -1.250 0.361 1.758 -0.011 0.022 -0.014 0.153 -0.033 0.297 0.003
C3 -0.194 0.573 1.220 -0.006 0.008 -0.007 0.493 0.312 -0.049 0.000
C4 1.101 0.828 0.539 0.017 0.015 -0.007 -1.582 -0.891 0.648 0.022
C5 1.222 -0.095 -0.621 -0.061 0.008 0.026 3.829 -1.808 -1.318 0.141
N6 2.234 -0.940 -0.767 0.015 0.018 -0.013 -2.264 1.366 0.320 0.007
C7 0.318 0.076 -1.803 0.025 0.007 -0.026 -1.640 0.066 1.533 0.040
N8 0.443 -0.813 -2.900 0.013 0.025 -0.002 -0.466 -1.574 -0.121 0.023
H9 -3.194 0.904 2.378 -0.014 -0.018 0.029 0.219 -0.091 0.092 -0.001
H10 -2.982 -0.794 2.004 0.018 0.002 0.007 0.199 0.274 0.214 -0.003
H11 -2.351 -0.148 3.486 0.002 -0.017 -0.010 0.412 -0.225 1.432 0.005
H12 1.105 1.833 0.198 -0.004 -0.017 -0.003 0.082 1.011 -0.361 0.008
H13 1.912 0.694 1.233 0.000 0.011 -0.011 0.365 -0.101 0.234 0.002
H14 2.802 -0.946 0.075 -0.004 0.008 -0.004 0.081 0.069 0.147 0.000
H15 -0.695 -0.030 -1.346 0.018 -0.017 0.018 0.335 0.216 -0.611 0.004
H16 0.379 1.097 -2.155 -0.002 -0.003 -0.020 0.071 0.415 -0.021 0.000
H17 0.286 -1.786 -2.586 0.017 -0.003 -0.013 -0.044 0.860 -0.175 0.001
H18 1.396 -0.842 -3.186 -0.001 -0.006 0.014 0.823 0.134 -0.328 0.003

Sum of the work: 0.303 eV. Energy above the relaxed shape: 0.304 eV

C[Si](C)(C)[C@@H](O)CN:

atom x y z dx dy dz Fx Fy Fz work
C1 0.676 -2.215 0.571 0.025 -0.098 -0.022 -0.496 1.987 -0.287 0.100
Si2 0.358 -0.300 0.751 -0.064 -0.023 -0.093 2.026 0.322 1.333 0.131
C3 -0.196 0.175 2.579 -0.025 0.097 0.005 2.868 -11.090 -1.117 0.577
C4 2.062 0.590 0.432 0.044 -0.039 -0.071 -3.093 2.839 2.115 0.198
C5 -0.958 0.414 -0.415 -0.057 0.072 -0.055 0.696 -8.862 1.056 0.368
O6 -1.248 1.572 -0.032 -0.097 -0.139 0.009 -3.024 9.369 -2.273 0.515
C7 -0.516 0.218 -1.792 0.012 -0.011 0.037 4.211 0.254 -3.606 0.043
N8 -1.398 0.879 -2.718 0.179 0.006 -0.091 -6.270 -3.310 6.434 0.864
H9 0.992 -2.332 -0.534 -0.020 0.012 -0.123 0.176 -0.372 2.144 0.136
H10 1.328 -2.463 1.485 -0.050 0.052 0.183 -0.731 -0.201 -1.961 0.166
H11 -0.356 -2.582 0.655 -0.071 0.075 -0.088 0.418 -0.610 0.186 0.046
H12 -0.454 1.065 2.626 -0.070 -0.076 -0.059 -2.667 8.126 0.731 0.237
H13 -1.030 -0.620 2.722 0.058 -0.149 -0.073 0.928 1.691 0.177 0.106
H14 0.623 -0.122 3.325 0.047 0.082 0.008 -1.116 0.623 -1.075 0.005
H15 2.472 0.470 -0.504 0.051 0.088 -0.024 1.207 -0.597 -1.869 -0.027
H16 1.875 1.749 0.542 0.020 0.043 0.002 0.008 -1.946 -0.409 0.042
H17 2.709 0.452 1.269 -0.067 0.077 0.024 0.809 -0.700 0.297 0.050
H18 -1.852 -0.286 -0.144 -0.030 -0.042 0.060 0.726 0.156 -1.019 0.045
H19 -1.660 2.027 -0.956 -0.062 -0.042 -0.137 1.325 -1.145 3.332 0.245
H20 -0.179 -0.864 -2.083 0.178 -0.044 0.011 -1.099 1.505 0.787 0.127
H21 0.474 0.814 -2.026 0.076 0.037 -0.019 -1.271 -1.009 1.092 0.077
H22 -2.372 0.263 -2.581 0.014 -0.007 0.119 2.992 2.449 -1.433 0.073
H23 -1.161 1.079 -3.588 0.099 0.016 -0.021 1.377 0.522 -4.636 -0.121

Sum of the work: 4.002 eV. Energy above the relaxed shape: 3.898 eV

COC(=S)CCO:

atom x y z dx dy dz Fx Fy Fz work
C1 1.358 1.252 -2.012 -0.025 -0.002 -0.009 0.912 -1.403 0.758 0.013
O2 0.669 1.249 -0.777 -0.006 0.012 -0.017 -0.791 -1.154 1.042 0.013
C3 0.148 0.055 -0.331 0.002 -0.033 0.023 0.481 1.514 -1.005 0.036
S4 0.248 -1.319 -1.194 0.022 -0.003 -0.005 -0.013 -0.202 0.106 0.000
C5 -0.545 0.277 0.973 -0.016 -0.010 -0.001 1.167 1.154 0.531 0.015
C6 -1.281 -0.882 1.513 0.002 0.033 0.002 -1.249 -1.994 -0.144 0.034
O7 -0.435 -1.971 1.883 -0.008 0.000 -0.012 0.219 0.123 -0.211 0.000
H8 1.717 2.230 -2.131 0.015 -0.051 0.000 0.232 1.330 -0.275 0.032
H9 0.723 0.928 -2.799 -0.003 -0.015 0.012 -0.540 -0.138 -0.740 0.003
H10 2.225 0.573 -1.957 -0.011 -0.008 -0.001 -0.363 0.144 -0.071 -0.001
H11 0.250 0.589 1.714 0.008 0.005 0.025 -0.760 -0.225 -0.697 0.012
H12 -1.225 1.132 0.860 -0.021 -0.009 -0.008 0.205 -0.084 -0.052 0.002
H13 -1.834 -0.593 2.422 -0.014 0.023 0.013 0.264 -0.138 -0.399 0.006
H14 -2.022 -1.291 0.760 -0.005 -0.039 -0.015 0.551 0.743 0.694 0.021
H15 -0.060 -2.335 1.060 -0.005 -0.011 -0.019 -0.315 0.330 0.465 0.005

Sum of the work: 0.192 eV. Energy above the relaxed shape: 0.196 eV